Computed geometry (isolated molecules, Å, at the energy minimum):

23
C6H14N2O
H -0.656 -1.948 0.172
H 0.289 0.923 2.178
C 1.255 -0.119 -0.985
C -1.727 -0.372 -0.733
H -2.310 1.314 0.272
H -0.001 1.445 -1.410
H -2.698 1.338 -1.301
C -0.762 -0.873 0.333
C 1.525 -1.240 1.213
H 1.661 1.482 1.220
H 0.016 1.820 0.684
H -1.319 -0.581 -1.723
C 0.651 1.078 1.159
O 2.047 -0.923 -1.444
H 1.133 1.008 -2.646
H 1.625 -2.186 0.688
H -1.225 -0.754 1.319
H 1.074 -1.417 2.190
C 0.658 -0.265 0.421
H 2.525 -0.834 1.363
N -1.968 1.074 -0.651
N 0.857 0.982 -1.680
H -2.649 -0.954 -0.640
SMILES: CC(C)(CCN)C(N)=O

32
C12H19N
H -1.795 -1.290 -1.072
H 0.316 -2.107 -0.804
H -1.061 -1.243 1.042
H -2.990 0.235 1.069
C 2.456 -2.031 -0.752
H -3.045 -0.078 -1.185
C -1.060 0.743 -0.951
C 2.142 -0.300 1.390
H -2.250 1.304 2.258
C 1.004 -0.806 0.759
C 1.183 -1.683 -0.313
H 2.570 -2.715 -1.581
H 4.284 -0.239 1.461
C -2.024 -0.309 -1.491
H -0.355 -0.254 2.301
H -0.536 2.983 0.525
H -1.085 -0.637 -3.272
H 0.059 2.175 1.977
C -0.374 -0.414 1.220
H 4.569 -1.778 -0.459
H -2.827 1.960 0.724
H 0.910 1.974 0.440
N -2.023 -0.442 -2.946
C -0.074 2.068 0.898
H -0.063 0.544 -1.355
H -2.289 0.437 -3.370
C 3.579 -1.508 -0.121
H 2.026 0.368 2.234
C 3.417 -0.643 0.956
C -0.959 0.865 0.576
C -2.340 1.101 1.190
H -1.364 1.718 -1.348
SMILES: CC(C)(CCN)Cc1ccccc1

21
C6H11F3O
H 1.022 1.978 0.395
F -0.478 2.033 -1.710
H 1.547 0.494 1.202
H 1.584 -1.306 -1.360
H -1.904 -0.089 -0.371
C 0.243 0.140 -0.467
C -1.090 0.182 0.305
C 1.336 0.946 0.237
O -0.236 -0.507 2.521
H -0.062 -1.910 -1.140
F 1.108 0.854 -2.565
H -0.399 0.364 2.888
C 0.719 -1.293 -0.698
F -0.905 0.098 -2.553
H 2.250 0.952 -0.354
C -1.199 -0.746 1.504
H -1.282 1.210 0.625
H -2.211 -0.667 1.911
H 1.016 -1.733 0.252
H -1.053 -1.781 1.204
C -0.007 0.781 -1.825
SMILES: CC(C)(CCO)C(F)(F)F

22
C6H13NO2
H 1.194 -1.270 1.913
C -1.588 1.490 0.112
H -1.416 0.044 -1.469
H -0.343 1.430 -1.618
O -2.025 0.693 1.200
H -2.350 -0.140 0.843
C -0.766 0.715 -0.907
O -1.233 -1.875 0.020
H 0.073 -2.574 1.967
H 2.009 -1.330 -1.096
H 1.553 1.652 0.050
H 0.582 -1.270 -2.140
C 1.266 0.745 0.583
C 0.379 -0.114 -0.316
H -2.438 1.955 -0.395
C -0.215 -1.324 0.411
H 1.664 0.128 -2.037
N 0.498 -1.823 1.453
H 2.191 0.227 0.845
H 0.751 1.037 1.497
H -0.997 2.292 0.554
C 1.212 -0.687 -1.470
SMILES: CC(C)(CCO)C(N)=O